Bonds broken and formed (calculated, isolated molecules, 298.15 K, bond dissociation enthalpies in kcal/mol, ±0.7 kcal/mol):

CSc1cccc(Cc2ccc(N)cc2)c1 + ClCl (chlorine) → Nc1ccc(CCl)cc1 + CSc1cccc(Cl)c1: ΔH -20.3 kcal/mol
  broken: C-C in CSc1cccc(Cc2ccc(N)cc2)c1 90.1, Cl-Cl in ClCl (chlorine) 57.8
  formed: C-Cl in Nc1ccc(CCl)cc1 71.4, C-Cl in CSc1cccc(Cl)c1 96.8